Isomers of C14H25NO3S3 (calculated, gas phase, 298.15 K, ±1.3 kJ/mol)

isomer	relative enthalpy (kJ/mol)
CC[C@]12C[C@H](CC(O)(O)NC)S[C@H]1S[C@H]1CCS[C@H](O)[C@H]12	0.0
CC[C@]12C[C@H](CC(O)(O)NC)S[C@H]1S[C@H]1CCS[C@@H](O)[C@@H]12	0.6
CC[C@]12C[C@H](CC(O)(O)NC)S[C@H]1S[C@@H]1CCS[C@H](O)[C@@H]12	4.7
CC[C@]12C[C@H](CC(O)(O)NC)S[C@@H]1S[C@@H]1CCS[C@H](O)[C@@H]12	69.2